Conformers, computed (isolated molecules, atoms numbered as in the SMILES, hydrogens last, ±0.4 kJ/mol)

**C#CC[C@H](C#CC)C=O**

conformer: shape | ΔE (kJ/mol)
- 1: C2-C3-C4-C5 -65°; C3-C4-C8-O9 -6° | 0.00
- 2: C2-C3-C4-C5 -168°; C3-C4-C8-O9 7° | 2.18
- 3: C2-C3-C4-C5 57°; C3-C4-C8-O9 -24° | 3.49
- 4: C2-C3-C4-C5 -173°; C3-C4-C8-O9 125° | 6.84
- 5: C2-C3-C4-C5 66°; C3-C4-C8-O9 137° | 9.67

**C#CC[C@H](C#N)C=O**

- 1: C2-C3-C4-C5 -63°; C3-C4-C7-O8 -12° | 0.00
- 2: C2-C3-C4-C5 58°; C3-C4-C7-O8 -30° | 2.37
- 3: C2-C3-C4-C5 -166°; C3-C4-C7-O8 5° | 2.67
- 4: C2-C3-C4-C5 -179°; C3-C4-C7-O8 -122° | 3.77

**C#CC[C@H](C=O)C(=C)C**

- 1: C2-C3-C4-C5 -180°; C3-C4-C5-O6 -7°; C3-C4-C7-C8 -135° | 0.00
- 2: C2-C3-C4-C5 -175°; C3-C4-C5-O6 0°; C3-C4-C7-C8 40° | 6.77
- 3: C2-C3-C4-C5 -64°; C3-C4-C5-O6 -134°; C3-C4-C7-C8 -122° | 8.88
- 4: C2-C3-C4-C5 70°; C3-C4-C5-O6 9°; C3-C4-C7-C8 97° | 9.20
- 5: C2-C3-C4-C5 51°; C3-C4-C5-O6 120°; C3-C4-C7-C8 12° | 9.71

**C#CC[C@H](C=O)[C@H]1CO1**

- 1: C2-C3-C4-C5 60°; C3-C4-C5-O6 -136°; C3-C4-C7-C8 -140° | 0.00
- 2: C2-C3-C4-C5 -62°; C3-C4-C5-O6 -127°; C3-C4-C7-C8 -139° | 0.35
- 3: C2-C3-C4-C5 60°; C3-C4-C5-O6 123°; C3-C4-C7-C8 -144° | 3.37
- 4: C2-C3-C4-C5 71°; C3-C4-C5-O6 17°; C3-C4-C7-C8 98° | 3.56
- 5: C2-C3-C4-C5 -65°; C3-C4-C5-O6 -144°; C3-C4-C7-C8 -46° | 6.09

**C#CC[C@H](C=O)[C@@H]1CO1**

- 1: C2-C3-C4-C5 -174°; C3-C4-C5-O6 2°; C3-C4-C7-C8 -97° | 0.00
- 2: C2-C3-C4-C5 72°; C3-C4-C5-O6 15°; C3-C4-C7-C8 -95° | 4.73
- 3: C2-C3-C4-C5 -59°; C3-C4-C5-O6 157°; C3-C4-C7-C8 152° | 5.28
- 4: C2-C3-C4-C5 49°; C3-C4-C5-O6 -139°; C3-C4-C7-C8 19° | 6.48
- 5: C2-C3-C4-C5 -70°; C3-C4-C5-O6 -16°; C3-C4-C7-C8 -97° | 6.64

**C#CC[C@H](C=O)CC**

- 1: C2-C3-C4-C5 -179°; C3-C4-C5-O6 -1°; C3-C4-C7-C8 57° | 0.00
- 2: C2-C3-C4-C5 -168°; C3-C4-C5-O6 -114°; C3-C4-C7-C8 -168° | 4.06
- 3: C2-C3-C4-C5 67°; C3-C4-C5-O6 -139°; C3-C4-C7-C8 -59° | 4.19
- 4: C2-C3-C4-C5 -61°; C3-C4-C5-O6 -112°; C3-C4-C7-C8 -169° | 4.56
- 5: C2-C3-C4-C5 62°; C3-C4-C5-O6 112°; C3-C4-C7-C8 -174° | 5.20